# Geometry (computed, isolated molecules, Å, at the energy minimum)

42
C14H18FN5O4
N 1.6734 0.4553 0.0547
C 1.2964 0.0695 -3.3866
O 1.1157 -1.0829 -3.6929
H -1.4862 1.7250 -2.2452
H 1.5284 2.1331 -4.0198
H -0.3621 1.0623 1.7596
C -0.9270 0.1832 3.9879
H -0.4612 1.1395 -5.9565
H 0.2521 -2.6553 1.6389
H 1.8774 -0.9804 1.4936
H -1.8294 -1.8317 2.7027
C -1.7891 -1.8522 1.6260
C -1.8284 -1.1151 -1.4117
C 1.1727 1.1889 -4.4321
H -2.4047 -1.9726 -1.0689
O -1.4916 0.9799 -0.3411
H 1.9542 1.9654 2.3317
H 3.3711 0.9606 2.0329
H -2.7337 -2.0191 1.1305
H -0.6453 -1.1289 5.6083
O -0.7327 1.7473 -2.8492
N 2.0468 1.6758 -0.3076
C 0.0204 0.0414 1.8330
C -0.5441 -2.3466 0.9770
H -1.4414 1.0367 3.5627
C 1.5120 0.0448 1.4493
H -0.9378 -1.4940 -1.9177
H -2.4190 -0.5354 -2.1146
H -1.8955 0.2327 5.8274
C -0.2505 1.2999 -4.9092
H -0.6043 -2.8909 0.0483
O 0.0115 -0.3951 3.1835
F 1.9626 0.8460 -5.5095
C -0.8309 -0.8685 0.9584
N -1.2314 1.5589 -4.1382
C 2.3320 0.9456 2.3528
C -1.3898 -0.2346 -0.2742
C 1.6019 0.4656 -1.9926
N 2.0063 1.6953 -1.6137
H 2.2745 0.5643 3.3674
N 1.3951 -0.3423 -0.9583
C -1.1685 -0.2717 5.2128

Structure: C=CO[C@@H]([C@H](C)n1nnc(C(=O)[C@@H](F)/C=N\O)n1)C1(C(C)=O)CC1

54
C20H31N3
H -3.1357 1.9895 -1.0857
H 0.5613 3.4096 -0.6539
C -0.8925 -1.0509 3.8522
C -2.3369 0.8562 2.8182
H 0.5780 -0.9445 -4.2634
H 1.0646 -5.0736 4.3835
H 1.6035 1.4589 0.2396
H 0.7284 -0.5562 -0.0527
C -0.4735 -2.1962 1.9524
H 0.2320 -3.0561 5.0487
N 0.4966 -3.1035 4.0787
C 2.6001 1.6373 -3.0963
C -0.0268 -3.0404 0.9135
H 0.2380 2.6240 -2.1997
H 1.7779 -1.3597 -1.9725
C -0.2486 -2.1995 3.3247
H -3.3304 0.6084 3.2002
C 0.5307 0.0442 -0.9433
H 0.6822 -4.3526 -0.8011
C 0.3532 -3.7307 -0.0064
H 2.9537 -0.3738 -3.7561
C 0.3147 2.4558 -1.1239
H -3.2251 2.2887 1.4917
H -2.8774 0.7476 0.7521
H 3.2076 2.3146 -1.1677
C -2.4785 1.4956 1.4409
C 2.6630 1.4612 -1.5797
C -2.2017 2.4761 -1.3634
H -0.9252 -0.7601 4.8895
C 0.8217 -0.8570 -2.1367
H 1.9316 2.4642 -3.3461
C 0.8382 -0.1936 -3.5151
N -0.9053 0.4283 -0.9315
H 3.5910 1.9457 -3.4368
C 0.5936 -4.4749 3.6076
H -1.0624 3.1046 1.1358
C -1.0142 1.8747 -0.6305
H 0.0637 0.5782 -3.5828
C -1.1608 2.0450 0.8872
C 2.1925 0.4014 -3.8875
H -2.2901 3.5380 -1.1318
H 2.1922 0.6562 -4.9498
H -1.9024 1.5688 3.5226
H -2.0713 2.3770 -2.4427
H -1.2890 0.2638 -1.8549
H -0.3811 -4.9088 3.3617
H -0.3253 1.5325 1.3706
C -1.4935 -0.3817 2.8057
N -1.2541 -1.0811 1.6668
H 1.2155 -4.5212 2.7179
H 3.2697 0.5809 -1.3455
H 0.0677 -1.6479 -2.1105
C 1.3388 1.3649 -0.8164
H -1.3996 -0.7278 0.7226

Structure: C#Cc1[nH]c(CCC[C@@]2(C)C[C@@H]3CCCCC[C@@H]3N2)cc1NC

54
C20H31N3
C -2.3079 1.2211 1.0784
C 2.9849 -0.1352 -1.9151
C -1.8637 2.1181 -1.8040
C 4.1499 -1.1877 -0.2851
H 2.5463 0.5448 -3.8863
H -2.0783 2.3067 2.9045
H -3.3936 0.8002 4.3525
C -2.2814 -0.2186 0.5273
H 1.9307 -1.8736 -2.4765
C 0.8409 0.9715 -2.6332
H -1.5612 3.1644 -1.8396
N 4.9809 -1.4411 0.7984
H -5.1824 0.3539 1.2690
C 2.3522 0.8382 -2.8516
H -3.5374 -1.9029 0.1317
N 2.6050 -1.4398 -1.8743
H -4.3543 1.5319 3.0880
H 5.8376 0.4245 1.1700
C -2.2805 1.2791 2.5952
H 2.9515 -5.6912 -0.1180
H 1.1030 0.9289 -0.5077
H 6.7774 -0.5676 0.0462
H 0.3675 -0.0021 -2.7918
H -0.3313 1.6401 1.0618
C -3.6594 -0.8296 0.2965
C 3.0523 -4.6604 -0.3493
C 3.9435 0.0559 -0.9396
C -0.9615 1.3446 -0.8467
H -3.2985 -1.3282 2.9526
H -1.8194 1.6996 -2.8094
H -0.5377 -0.7851 -0.6565
C 3.1534 -3.4829 -0.6133
C 0.5047 1.4831 -1.2386
H -4.8710 -0.8566 3.5484
C -4.6661 -0.5959 1.4308
H 4.4271 0.9930 -0.7239
H -2.9023 2.0760 -1.4758
H -4.0757 -0.4250 -0.6305
H 2.8323 1.8063 -2.7031
N -1.1423 1.9006 0.5063
C 3.3110 -2.1121 -0.8874
C -3.5614 0.8012 3.2736
H 0.7951 2.5346 -1.1560
C 6.1488 -0.5937 0.9426
H 5.1873 -2.4236 0.8895
H 6.7419 -0.9525 1.7798
H -1.9642 -0.4531 -1.6306
H -1.4370 0.6702 2.9397
C -4.0831 -0.5736 2.8481
H 0.4327 1.6401 -3.3923
C -1.4114 -0.1358 -0.7442
H -5.4357 -1.3668 1.3673
H -1.7537 -0.8288 1.2652
H -3.2055 1.7348 0.7168

Structure: C#Cc1[nH]c(CCC[C@@]2(C)C[C@@H]3CCCCC[C@H]3N2)cc1NC